**Isomers (computed, isolated molecules, 298.15 K, from a machine-learned potential, ±1.1 kJ/mol)**

C5H5F3O2

isomer: enthalpy above the lowest of these (kJ/mol)
- O=C[C@]1(C(F)F)CO[C@@H]1F: 0
- O=C[C@]1(C(F)F)CO[C@H]1F: 1

C12H18N2O2S

- C[C@H]1CCCC[C@H](S(=O)(=O)c2cnccn2)C1: 0
- C[C@H]1CCCC[C@@H](S(=O)(=O)c2cnccn2)C1: 1

C16H17OP

- CP(C)c1cccc(/C=C\Oc2ccccc2)c1: 0
- CP(C)c1cccc(/C=C/Oc2ccccc2)c1: 4